## Conformers (computed, isolated molecules, atoms numbered as in the SMILES, hydrogens last, from a machine-learned potential, ±0.4 kJ/mol)

### C#C[C@]1([C@@H](c2cc(Cl)cc(C#N)c2)C(F)F)OCCC[C@@H]1C=O

{"conformer": "1", "shape": "C2-C3-C4-C5 163°; C3-C4-C5-C6 -115°; C3-C4-C14-F15 59°; C20-C21-C22-O23 -139°; C2 on C3 axial; C4 on C3 equatorial; C22 on C21 equatorial", "delta_e_kj_per_mol": 0.0}
{"conformer": "2", "shape": "C2-C3-C4-C5 163°; C3-C4-C5-C6 65°; C3-C4-C14-F15 60°; C20-C21-C22-O23 -139°; C2 on C3 axial; C4 on C3 equatorial; C22 on C21 equatorial", "delta_e_kj_per_mol": 1.0}
{"conformer": "3", "shape": "C2-C3-C4-C5 169°; C3-C4-C5-C6 -124°; C3-C4-C14-F15 158°; C20-C21-C22-O23 -1°; C2 on C3 axial; C4 on C3 equatorial; C22 on C21 equatorial", "delta_e_kj_per_mol": 5.0}
{"conformer": "4", "shape": "C2-C3-C4-C5 -92°; C3-C4-C5-C6 -124°; C3-C4-C14-F15 55°; C20-C21-C22-O23 -24°; C2 on C3 axial; C4 on C3 equatorial; C22 on C21 equatorial", "delta_e_kj_per_mol": 23.3}
{"conformer": "5", "shape": "C2-C3-C4-C5 -52°; C3-C4-C5-C6 -91°; C3-C4-C14-F15 -42°; C20-C21-C22-O23 15°; C2 on C3 equatorial; C4 on C3 axial; C22 on C21 axial", "delta_e_kj_per_mol": 27.7}

### C#C[C@]1(C)[C@H](CC)C[C@H]2S[C@H]21

{"conformer": "1", "shape": "C3-C5-C6-C7 174°", "delta_e_kj_per_mol": 0.0}
{"conformer": "2", "shape": "C3-C5-C6-C7 62°", "delta_e_kj_per_mol": 3.6}
{"conformer": "3", "shape": "C3-C5-C6-C7 -90°", "delta_e_kj_per_mol": 12.6}
{"conformer": "4", "shape": "C3-C5-C6-C7 174°", "delta_e_kj_per_mol": 33.1}
{"conformer": "5", "shape": "C3-C5-C6-C7 -64°", "delta_e_kj_per_mol": 33.4}

### C#C[C@]1(C)CC(N)(N)[C@H](C)CCCS1

{"conformer": "1", "shape": "C5-C6-N7-H21 53°; C5-C6-N8-H23 -48°", "delta_e_kj_per_mol": 0.0}
{"conformer": "2", "shape": "C5-C6-N7-H21 69°; C5-C6-N8-H23 65°", "delta_e_kj_per_mol": 4.8}
{"conformer": "3", "shape": "C5-C6-N7-H21 -175°; C5-C6-N8-H23 -175°", "delta_e_kj_per_mol": 5.9}
{"conformer": "4", "shape": "C5-C6-N7-H21 52°; C5-C6-N8-H23 -167°", "delta_e_kj_per_mol": 6.6}
{"conformer": "5", "shape": "C5-C6-N7-H21 55°; C5-C6-N8-H23 175°", "delta_e_kj_per_mol": 9.8}

### C#C[C@]1(C)CC(N)(N)[C@@H](C)CCCS1

{"conformer": "1", "shape": "C5-C6-N7-H21 -172°; C5-C6-N8-H23 -60°", "delta_e_kj_per_mol": 0.0}
{"conformer": "2", "shape": "C5-C6-N7-H21 61°; C5-C6-N8-H23 176°", "delta_e_kj_per_mol": 2.1}
{"conformer": "3", "shape": "C5-C6-N7-H21 63°; C5-C6-N8-H23 50°", "delta_e_kj_per_mol": 11.8}
{"conformer": "4", "shape": "C5-C6-N7-H21 -170°; C5-C6-N8-H23 -58°", "delta_e_kj_per_mol": 16.5}
{"conformer": "5", "shape": "C5-C6-N7-H21 -65°; C5-C6-N8-H23 56°", "delta_e_kj_per_mol": 22.4}

### C#C[C@]1(C)C[C@](S)(C=C)[C@H](/N=C(/Cl)c2ccsc2)c2ccccc21

{"conformer": "1", "shape": "C5-C6-S7-H31 -176°; C5-C6-C8-C9 4°; C6-C10-N11-C12 127°; N11-C12-C14-C15 128°", "delta_e_kj_per_mol": 0.0}
{"conformer": "2", "shape": "C5-C6-S7-H31 -177°; C5-C6-C8-C9 -130°; C6-C10-N11-C12 129°; N11-C12-C14-C15 -52°", "delta_e_kj_per_mol": 1.1}
{"conformer": "3", "shape": "C5-C6-S7-H31 -54°; C5-C6-C8-C9 6°; C6-C10-N11-C12 133°; N11-C12-C14-C15 41°", "delta_e_kj_per_mol": 1.8}
{"conformer": "4", "shape": "C5-C6-S7-H31 76°; C5-C6-C8-C9 132°; C6-C10-N11-C12 134°; N11-C12-C14-C15 -52°", "delta_e_kj_per_mol": 5.6}
{"conformer": "5", "shape": "C5-C6-S7-H31 -177°; C5-C6-C8-C9 118°; C6-C10-N11-C12 130°; N11-C12-C14-C15 -53°", "delta_e_kj_per_mol": 7.2}

### C#C[C@]1(C)C[C@](S)(C=C)[C@H](/N=C(\Cl)c2ccsc2)c2ccccc21

{"conformer": "1", "shape": "C5-C6-S7-H31 -178°; C5-C6-C8-C9 -127°; C6-C10-N11-C12 135°; N11-C12-C14-C15 3°", "delta_e_kj_per_mol": 0.0}
{"conformer": "2", "shape": "C5-C6-S7-H31 -177°; C5-C6-C8-C9 -127°; C6-C10-N11-C12 128°; N11-C12-C14-C15 1°", "delta_e_kj_per_mol": 0.1}
{"conformer": "3", "shape": "C5-C6-S7-H31 78°; C5-C6-C8-C9 8°; C6-C10-N11-C12 130°; N11-C12-C14-C15 -2°", "delta_e_kj_per_mol": 1.8}
{"conformer": "4", "shape": "C5-C6-S7-H31 -177°; C5-C6-C8-C9 -127°; C6-C10-N11-C12 127°; N11-C12-C14-C15 -179°", "delta_e_kj_per_mol": 4.2}
{"conformer": "5", "shape": "C5-C6-S7-H31 -167°; C5-C6-C8-C9 5°; C6-C10-N11-C12 131°; N11-C12-C14-C15 1°", "delta_e_kj_per_mol": 4.9}